## Reaction energies, calculated (isolated molecules, 298.15 K, ±0.02 eV)

reaction	type	heat of reaction (eV)	ΔG (eV)
O=COCCF + chlorine (ClCl) = O=COCC(F)Cl + hydrogen chloride (Cl)	chlorination of a saturated carbon	-1.308	-1.283
O=COCCF + chlorine (ClCl) = O=COC(Cl)CF + hydrogen chloride (Cl)	chlorination of a saturated carbon	-1.251	-1.228